## Calculated conformers of N#Cc1ccc(C(=O)Cc2ccccc2)cc1 (gas phase, atoms numbered as in the SMILES, hydrogens last, from a machine-learned potential, ±0.4 kJ/mol)

| conformer | shape | energy above the lowest (kJ/mol) |
| --- | --- | --- |
| 1 | C5-C6-C7-O8 3°; C6-C7-C9-C10 -74°; C7-C9-C10-C11 131° | 0.00 |
| 2 | C5-C6-C7-O8 2°; C6-C7-C9-C10 -73°; C7-C9-C10-C11 -45° | 0.01 |
| 3 | C5-C6-C7-O8 -173°; C6-C7-C9-C10 -74°; C7-C9-C10-C11 -48° | 0.12 |